Isomers of C12H21N3SSi, computed (gas phase, 298.15 K, ±0.7 kcal/mol)

| isomer | enthalpy above the lowest of these (kcal/mol) |
| --- | --- |
| C[Si](C)(C)[C@@]1(Cc2nncs2)NCC[C@@H]2C[C@@H]21 | 14.6 |
| C[Si](C)(C)[C@@H]1CCCC[C@@H]1Sc1nccnn1 | 0.0 |